Computed proton affinities of CC(=O)Oc1ccc(C(F)(F)F)c(CN)c1 (gas phase, 298.15 K, ±0.03 eV)

ion formed: atom, proton affinity (eV)
CC(=O)Oc1ccc(C(F)(F)F)c(C[NH3+])c1: N, 9.635
CC(=[OH+])Oc1ccc(C(F)(F)F)c(CN)c1: O, 8.607
CC(=O)[OH+]c1ccc(C(F)(F)F)c(CN)c1: O, 7.799